# Isomers (calculated, gas phase, 298.15 K)

## C5H4F3N5O3 (±0.03 eV)

isomer	ΔH relative to the lowest isomer listed (eV)
O/N=C/ONc1cnnnc1OC(F)(F)F	3.949
NC(=O)c1nc(OC(F)(F)F)nn1/C=N/O	0.000

## C9H18N2O2 (±0.01 eV)

isomer	ΔH relative to the lowest isomer listed (eV)
CCN(C)C1(/C=N\O)CCOCC1	0.146
CCN(C)C1(/C=N/O)CCOCC1	0.000

## C10H11ClN4O2S2 (±0.013 eV)

isomer	ΔH relative to the lowest isomer listed (eV)
COCNc1c(C)c(/C(S)=N\O)c(Cl)c2snnc12	0.111
COCNc1c(C)c(/C(S)=N/O)c(Cl)c2snnc12	0.000

## C9H12N6OSi (±0.012 eV)

isomer	ΔH relative to the lowest isomer listed (eV)
C[Si](C)(C)c1nc(/N=N\c2ccncn2)no1	0.228
C[Si](C)(C)c1nc(/N=N/c2ccncn2)no1	0.000

## C14H13FO (±0.03 eV)

isomer	ΔH relative to the lowest isomer listed (eV)
COc1ccc(-c2ccc(CF)cc2)cc1	0.000
COc1ccc(F)cc1Cc1ccccc1	0.016

## C5H10N2O2S (±0.02 eV)

isomer	ΔH relative to the lowest isomer listed (eV)
CCCS(=O)(=O)NCC#N	1.589
CC(=O)NCSCC(N)=O	0.000
C#CCNS(=O)(=O)CCN	3.134
CCCNS(=O)(=O)CC#N	1.647
C#CCS(=O)(=O)NCCN	3.175

## C9H14BrNO2S (±0.01 eV)

isomer	ΔH relative to the lowest isomer listed (eV)
CC(=O)[C@@]1(Br)CCSCC[C@H]1C(N)=O	0.030
CC(=O)[C@@]1(Br)CCSCC[C@@H]1C(N)=O	0.000

## C10H18N5O3P (±0.04 eV)

isomer	ΔH relative to the lowest isomer listed (eV)
COc1nnncc1N(C(=O)CN)[P@@](C)CCCO	0.000
C[P@@](CC(C)(C)C)/C(Cc1nnon1)=N/OC(N)=O	1.189